**Calculated proton affinities (isolated molecules, 298.15 K, ±0.4 kcal/mol)**

CC(O)C(O)C=O

| ion formed | atom | proton affinity (kcal/mol) |
| --- | --- | --- |
| CC([OH2+])C(O)C=O | O | 193.6 |
| CC(O)C(O)C=[OH+] | O | 192.6 |
| CC(O)C([OH2+])C=O | O | 191.9 |

CC(O)C(O)CC#N

| ion formed | atom | proton affinity (kcal/mol) |
| --- | --- | --- |
| CC(O)C(O)CC#[NH+] | N | 195.9 |
| CC([OH2+])C(O)CC#N | O | 194.3 |
| CC(O)C([OH2+])CC#N | O | 188.8 |

CC(O)C(O)CCO

| ion formed | atom | proton affinity (kcal/mol) |
| --- | --- | --- |
| CC([OH2+])C(O)CCO | O | 212.8 |
| CC(O)C([OH2+])CCO | O | 212.2 |
| CC(O)C(O)CC[OH2+] | O | 209.6 |

CC(O)C(O)CF

| ion formed | atom | proton affinity (kcal/mol) |
| --- | --- | --- |
| CC([OH2+])C(O)CF | O | 196.1 |
| CC(O)C([OH2+])CF | O | 192.8 |

CC(O)C(O)CO

| ion formed | atom | proton affinity (kcal/mol) |
| --- | --- | --- |
| CC([OH2+])C(O)CO | O | 204.8 |
| CC(O)C(O)C[OH2+] | O | 203.7 |
| CC(O)C([OH2+])CO | O | 201.0 |

CC(O)C(O)Cc1ccccc1

| ion formed | atom | proton affinity (kcal/mol) |
| --- | --- | --- |
| CC([OH2+])C(O)Cc1ccccc1 | O | 204.1 |
| CC(O)C([OH2+])Cc1ccccc1 | O | 203.5 |